## Acidities, computed (gas phase, 298.15 K, from a machine-learned potential, ±0.019 eV)

### Nc1nc(CO)c[nH]1

| ion formed | atom | deprotonation enthalpy (eV) |
| --- | --- | --- |
| Nc1nc(CO)c[n-]1 | N | 14.924 |
| [NH-]c1nc(CO)c[nH]1 | N | 15.478 |
| Nc1nc(C[O-])c[nH]1 | O | 16.377 |

### OC1COOC1

| ion formed | atom | deprotonation enthalpy (eV) |
| --- | --- | --- |
| [O-]C1COOC1 | O | 15.761 |